Computed conformers of COC(=O)CC(C)(C)N(C)C (gas phase, atoms numbered as in the SMILES, hydrogens last, ±0.1 kcal/mol)

{"conformer": "1", "shape": "C1-O2-C3-O4 4°; O2-C3-C5-C6 107°; C3-C5-C6-C7 -172°; C5-C6-N9-C10 -67°", "energy_above_the_lowest_kcal_per_mol": 0.00}
{"conformer": "2", "shape": "C1-O2-C3-O4 -1°; O2-C3-C5-C6 -102°; C3-C5-C6-C7 49°; C5-C6-N9-C10 57°", "energy_above_the_lowest_kcal_per_mol": 0.77}
{"conformer": "3", "shape": "C1-O2-C3-O4 -2°; O2-C3-C5-C6 -110°; C3-C5-C6-C7 -62°; C5-C6-N9-C10 51°", "energy_above_the_lowest_kcal_per_mol": 1.32}
{"conformer": "4", "shape": "C1-O2-C3-O4 1°; O2-C3-C5-C6 106°; C3-C5-C6-C7 -56°; C5-C6-N9-C10 164°", "energy_above_the_lowest_kcal_per_mol": 1.47}
{"conformer": "5", "shape": "C1-O2-C3-O4 1°; O2-C3-C5-C6 -165°; C3-C5-C6-C7 -63°; C5-C6-N9-C10 71°", "energy_above_the_lowest_kcal_per_mol": 1.67}